# Conformers (computed, isolated molecules, atoms numbered as in the SMILES, hydrogens last, from a machine-learned potential, ±0.1 kcal/mol)

## CCSc1c(CP(C)C)cc(Cl)nc1OC(F)(F)F

conformer	shape	relative energy (kcal/mol)
1	C1-C2-S3-C4 -174°; C2-S3-C4-C5 112°; C4-C5-C6-P7 -77°; C5-C6-P7-C8 -179°; N13-C14-O15-C16 1°	0.00
2	C1-C2-S3-C4 61°; C2-S3-C4-C5 -116°; C4-C5-C6-P7 -105°; C5-C6-P7-C8 169°; N13-C14-O15-C16 -1°	0.09
3	C1-C2-S3-C4 178°; C2-S3-C4-C5 -116°; C4-C5-C6-P7 -93°; C5-C6-P7-C8 -54°; N13-C14-O15-C16 -1°	0.37
4	C1-C2-S3-C4 180°; C2-S3-C4-C5 -119°; C4-C5-C6-P7 -79°; C5-C6-P7-C8 -177°; N13-C14-O15-C16 -2°	0.73
5	C1-C2-S3-C4 -179°; C2-S3-C4-C5 -116°; C4-C5-C6-P7 -105°; C5-C6-P7-C8 70°; N13-C14-O15-C16 -6°	0.83

## CCSc1cc(SCN2CCCC[C@H]2O)on1

conformer	shape	relative energy (kcal/mol)
1	C1-C2-S3-C4 76°; C2-S3-C4-C5 -178°; C5-C6-S7-C8 -147°; C6-S7-C8-N9 73°; S7-C8-N9-C10 60°; C8 on N9 axial; O15 on C14 axial	0.00
2	C1-C2-S3-C4 -76°; C2-S3-C4-C5 176°; C5-C6-S7-C8 -146°; C6-S7-C8-N9 91°; S7-C8-N9-C10 -76°; C8 on N9 equatorial; O15 on C14 equatorial	0.82
3	C1-C2-S3-C4 -68°; C2-S3-C4-C5 -71°; C5-C6-S7-C8 -70°; C6-S7-C8-N9 -88°; S7-C8-N9-C10 65°; C8 on N9 equatorial; O15 on C14 equatorial	0.97
4	C1-C2-S3-C4 -66°; C2-S3-C4-C5 -45°; C5-C6-S7-C8 -145°; C6-S7-C8-N9 61°; S7-C8-N9-C10 -134°; C8 on N9 equatorial; O15 on C14 equatorial	2.38
5	C1-C2-S3-C4 77°; C2-S3-C4-C5 -176°; C5-C6-S7-C8 -78°; C6-S7-C8-N9 -52°; S7-C8-N9-C10 -78°; C8 on N9 axial; O15 on C14 axial	2.39